Computed conformers (isolated molecules, atoms numbered as in the SMILES, hydrogens last, machine-learned potential, ±0.004 eV)

CC[C@@H]1N[C@H]1c1ccc([N+](=O)[O-])cc1

conformer  shape                                                    ΔE (eV)
1          C1-C2-C3-N4 161°; N4-C5-C6-C7 -166°; C8-C9-N10-O11 178°  0.000
2          C1-C2-C3-N4 -78°; N4-C5-C6-C7 -167°; C8-C9-N10-O11 0°    0.005
3          C1-C2-C3-N4 46°; N4-C5-C6-C7 -165°; C8-C9-N10-O11 0°     0.048
4          C1-C2-C3-N4 -78°; N4-C5-C6-C7 115°; C8-C9-N10-O11 0°     0.105
5          C1-C2-C3-N4 156°; N4-C5-C6-C7 132°; C8-C9-N10-O11 -179°  0.110

C/C(=C/c1ccco1)c1ccc(Cl)cc1

conformer  shape                               ΔE (eV)
1          C2-C3-C4-C5 14°; C1-C2-C9-C10 65°   0.000
2          C2-C3-C4-C5 179°; C1-C2-C9-C10 88°  0.046

C/C(=C\c1ccco1)c1ccc(Cl)cc1

conformer  shape                               ΔE (eV)
1          C2-C3-C4-C5 -11°; C1-C2-C9-C10 35°  0.000
2          C2-C3-C4-C5 177°; C1-C2-C9-C10 31°  0.007

O=S1(=O)CCC=C1Oc1ccccc1

conformer  shape                              ΔE (eV)
1          C6-C7-O8-C9 10°; C7-O8-C9-C10 69°  0.000
2          C6-C7-O8-C9 2°; C7-O8-C9-C10 98°   0.001